**Computed reaction energies (gas phase, 298.15 K, ±0.7 kcal/mol)**

reaction,ΔH (kcal/mol),Gibbs energy of reaction (kcal/mol)
CSC1CCCC(CN)C1 + chlorine (ClCl) → CSC1CC(Cl)CC(CN)C1 + hydrogen chloride (Cl),-31.7,-31.2
CSC1CCCC(CN)C1 + methane (C) → methylamine (CN) + CSC1CCCC(C)C1,4.3,2.4
CSC1CCCC(CN)C1 + chlorine (ClCl) → CSC1CC(CN)CCC1Cl + hydrogen chloride (Cl),-31.3,-30.5
CSC1CCCC(CN)C1 + hydrogen peroxide (OO) → CS(=O)C1CCCC(CN)C1 + water (O),-52.9,-51.2
OCC[SiH2]OCc1ccc(Cl)cc1 + chlorine (ClCl) → OCC[SiH2]OCc1ccc(Cl)cc1Cl + hydrogen chloride (Cl),-29.4,-28.8
OCC[SiH2]OCc1ccc(Cl)cc1 + nitric acid (O[N+](=O)[O-]) → O=[N+]([O-])c1cc(CO[SiH2]CCO)ccc1Cl + water (O),-22.5,-21.0
OCC[SiH2]OCc1ccc(Cl)cc1 + methane (C) → CO[SiH2]CCO + Cc1ccc(Cl)cc1,5.0,1.3
OCC[SiH2]OCc1ccc(Cl)cc1 + methane (C) → ethanol (CCO) + C[SiH2]OCc1ccc(Cl)cc1,1.2,-1.7
O=C(B(O)O)C1CC1 + hydrogen ([H][H]) → OB(O)C(O)C1CC1,-14.9,-6.3
O=C(B(O)O)C1CC1 + hydrogen ([H][H]) → CC(C)C(=O)B(O)O,-34.5,-26.6
O=C(B(O)O)C1CC1 + methylamine (CN) → CN=C(B(O)O)C1CC1 + water (O),-1.3,-0.3
O=C(B(O)O)C1CC1 + methane (C) → methylcyclopropane (CC1CC1) + O=CB(O)O,14.1,12.2
CCC1CC(C=O)CO1 + water (O) → CCC1CC(C(O)O)CO1,-7.6,3.9
CCC1CC(C=O)CO1 + chlorine (ClCl) → CCC1(Cl)CC(C=O)CO1 + hydrogen chloride (Cl),-35.6,-35.1
CCC1CC(C=O)CO1 + methane (C) → formaldehyde (C=O) + CCC1CC(C)CO1,10.4,8.8
CCC1CC(C=O)CO1 + hydrogen peroxide (OO) → CCC1CC(C(=O)O)CO1 + water (O),-88.5,-87.1
COCCO[SiH2]C(=O)O + methylamine (CN) → CNC(=O)[SiH2]OCCOC + water (O),-7.2,-6.9
COCCO[SiH2]C(=O)O + methane (C) → CCOC + CO[SiH2]C(=O)O,7.4,3.8
COCCO[SiH2]C(=O)O + chlorine (ClCl) → COC(Cl)CO[SiH2]C(=O)O + hydrogen chloride (Cl),-33.4,-32.7
COCCO[SiH2]C(=O)O + methanol (CO) → COCCO[SiH2]C(=O)OC + water (O),-4.9,-3.7
N#CCC(=O)OCCO + water (O) → NC(=O)CC(=O)OCCO,-21.7,-8.8
N#CCC(=O)OCCO + methane (C) → hydrogen cyanide (C#N) + CCC(=O)OCCO,4.9,4.9
N#CCC(=O)OCCO + methane (C) → CCOC(=O)CC#N + methanol (CO),5.7,3.5
N#CCC(=O)OCCO + chlorine (ClCl) → N#CCC(=O)OC(Cl)CO + hydrogen chloride (Cl),-29.7,-28.7
N#Cc1cccc2cc(N)[nH]c12 + nitric acid (O[N+](=O)[O-]) → N#Cc1ccc([N+](=O)[O-])c2cc(N)[nH]c12 + water (O),-30.5,-29.0
N#Cc1cccc2cc(N)[nH]c12 + methane (C) → hydrogen cyanide (C#N) + Cc1cccc2cc(N)[nH]c12,11.0,10.3
N#Cc1cccc2cc(N)[nH]c12 + water (O) → NC(=O)c1cccc2cc(N)[nH]c12,-20.8,-9.2
N#Cc1cccc2cc(N)[nH]c12 + chlorine (ClCl) → N#Cc1cccc2c(Cl)c(N)[nH]c12 + hydrogen chloride (Cl),-28.0,-27.6
CSCOC(=O)CC(=O)O → CSCOC(C)=O + carbon dioxide (O=C=O),-9.6,-21.2
CSCOC(=O)CC(=O)O + methane (C) → CCC(=O)OCSC + formic acid (O=CO),6.7,4.2
CSCOC(=O)CC(=O)O + chlorine (ClCl) → CSCOC(=O)C(Cl)C(=O)O + hydrogen chloride (Cl),-21.2,-20.4
CSCOC(=O)CC(=O)O + methane (C) → acetic acid (CC(=O)O) + CSCOC(C)=O,-0.5,-4.1
CC(=O)NC1CCC(C(C)(C)C)C1 + water (O) → acetic acid (CC(=O)O) + CC(C)(C)C1CCC(N)C1,5.6,4.0
CC(=O)NC1CCC(C(C)(C)C)C1 + chlorine (ClCl) → CC(=O)NC1CCC(C(C)(C)C)C1Cl + hydrogen chloride (Cl),-32.4,-31.8
CC(=O)NC1CCC(C(C)(C)C)C1 + methane (C) → CC(=O)NC1CCC(C)C1 + isobutane (CC(C)C),4.0,0.7
CC(=O)NC1CCC(C(C)(C)C)C1 + methane (C) → ethane (CC) + CC(C)(C)C1CCC(NC=O)C1,9.0,8.2
CC(=O)NCN(C)C(=O)CS(C)(=O)=O + water (O) → acetic acid (CC(=O)O) + CN(CN)C(=O)CS(C)(=O)=O,5.4,3.2
CC(=O)NCN(C)C(=O)CS(C)(=O)=O + methane (C) → CC(=O)NCN(C)C=O + CCS(C)(=O)=O,6.1,2.3
CC(=O)NCN(C)C(=O)CS(C)(=O)=O + water (O) → CNCNC(C)=O + CS(=O)(=O)CC(=O)O,11.4,8.1
CC(=O)NCN(C)C(=O)CS(C)(=O)=O + chlorine (ClCl) → CC(=O)NCN(C)C(=O)C(Cl)S(C)(=O)=O + hydrogen chloride (Cl),-18.9,-18.7